## Computed interaction energies (gas phase, molecules kept rigid in the shapes that they have in contact, zero with the same shapes far apart, ±0.1 kcal/mol)

### NS(=O)(=O)CO and C=C (ethylene), H···C

{"distance_angstrom": 1.97, "interaction_energy_kcal_per_mol": -2.1}
{"distance_angstrom": 2.17, "interaction_energy_kcal_per_mol": -4.0}
{"distance_angstrom": 2.37, "interaction_energy_kcal_per_mol": -4.5}
{"distance_angstrom": 2.57, "interaction_energy_kcal_per_mol": -4.2}
{"distance_angstrom": 2.77, "interaction_energy_kcal_per_mol": -3.7}
{"distance_angstrom": 3.07, "interaction_energy_kcal_per_mol": -2.8}
{"distance_angstrom": 3.37, "interaction_energy_kcal_per_mol": -2.0}
{"distance_angstrom": 3.87, "interaction_energy_kcal_per_mol": -1.2}
{"distance_angstrom": 4.37, "interaction_energy_kcal_per_mol": -0.7}
{"distance_angstrom": 5.37, "interaction_energy_kcal_per_mol": -0.2}
{"distance_angstrom": 6.37, "interaction_energy_kcal_per_mol": -0.1}
{"distance_angstrom": 8.37, "interaction_energy_kcal_per_mol": 0.0}

### CC=C=CCF and c1ccsc1 (thiophene), H···S

{"distance_angstrom": 2.63, "interaction_energy_kcal_per_mol": -1.8}
{"distance_angstrom": 2.83, "interaction_energy_kcal_per_mol": -3.1}
{"distance_angstrom": 3.03, "interaction_energy_kcal_per_mol": -3.4}
{"distance_angstrom": 3.23, "interaction_energy_kcal_per_mol": -3.2}
{"distance_angstrom": 3.43, "interaction_energy_kcal_per_mol": -2.9}
{"distance_angstrom": 3.73, "interaction_energy_kcal_per_mol": -2.2}
{"distance_angstrom": 4.03, "interaction_energy_kcal_per_mol": -1.7}
{"distance_angstrom": 4.53, "interaction_energy_kcal_per_mol": -1.1}
{"distance_angstrom": 5.03, "interaction_energy_kcal_per_mol": -0.7}
{"distance_angstrom": 6.03, "interaction_energy_kcal_per_mol": -0.3}
{"distance_angstrom": 7.03, "interaction_energy_kcal_per_mol": -0.1}
{"distance_angstrom": 9.03, "interaction_energy_kcal_per_mol": 0.0}

### CC(=O)SCF and Cc1ccccc1 (toluene), S···C

{"distance_angstrom": 3.29, "interaction_energy_kcal_per_mol": -2.4}
{"distance_angstrom": 3.49, "interaction_energy_kcal_per_mol": -4.6}
{"distance_angstrom": 3.69, "interaction_energy_kcal_per_mol": -5.1}
{"distance_angstrom": 3.89, "interaction_energy_kcal_per_mol": -4.8}
{"distance_angstrom": 4.09, "interaction_energy_kcal_per_mol": -4.2}
{"distance_angstrom": 4.39, "interaction_energy_kcal_per_mol": -3.3}
{"distance_angstrom": 4.69, "interaction_energy_kcal_per_mol": -2.5}
{"distance_angstrom": 5.19, "interaction_energy_kcal_per_mol": -1.5}
{"distance_angstrom": 5.69, "interaction_energy_kcal_per_mol": -0.9}
{"distance_angstrom": 6.69, "interaction_energy_kcal_per_mol": -0.4}
{"distance_angstrom": 7.69, "interaction_energy_kcal_per_mol": -0.2}
{"distance_angstrom": 9.69, "interaction_energy_kcal_per_mol": -0.1}

### C[C@@H]([SiH3])C(=O)O and Br (hydrogen bromide), H···Br

{"distance_angstrom": 2.19, "interaction_energy_kcal_per_mol": -4.0}
{"distance_angstrom": 2.39, "interaction_energy_kcal_per_mol": -6.4}
{"distance_angstrom": 2.59, "interaction_energy_kcal_per_mol": -7.0}
{"distance_angstrom": 2.79, "interaction_energy_kcal_per_mol": -6.6}
{"distance_angstrom": 2.99, "interaction_energy_kcal_per_mol": -6.0}
{"distance_angstrom": 3.29, "interaction_energy_kcal_per_mol": -4.7}
{"distance_angstrom": 3.59, "interaction_energy_kcal_per_mol": -3.6}
{"distance_angstrom": 4.09, "interaction_energy_kcal_per_mol": -2.2}
{"distance_angstrom": 4.59, "interaction_energy_kcal_per_mol": -1.4}
{"distance_angstrom": 5.59, "interaction_energy_kcal_per_mol": -0.6}
{"distance_angstrom": 6.59, "interaction_energy_kcal_per_mol": -0.3}
{"distance_angstrom": 8.59, "interaction_energy_kcal_per_mol": -0.1}

### CC/C=N/C[SiH3] and O=c1cccc[nH]1 (2-pyridone), Si···O

{"distance_angstrom": 2.74, "interaction_energy_kcal_per_mol": -4.1}
{"distance_angstrom": 2.94, "interaction_energy_kcal_per_mol": -6.3}
{"distance_angstrom": 3.14, "interaction_energy_kcal_per_mol": -6.8}
{"distance_angstrom": 3.34, "interaction_energy_kcal_per_mol": -6.5}
{"distance_angstrom": 3.54, "interaction_energy_kcal_per_mol": -5.8}
{"distance_angstrom": 3.84, "interaction_energy_kcal_per_mol": -4.5}
{"distance_angstrom": 4.14, "interaction_energy_kcal_per_mol": -3.4}
{"distance_angstrom": 4.64, "interaction_energy_kcal_per_mol": -2.1}
{"distance_angstrom": 5.14, "interaction_energy_kcal_per_mol": -1.2}
{"distance_angstrom": 6.14, "interaction_energy_kcal_per_mol": -0.5}
{"distance_angstrom": 7.14, "interaction_energy_kcal_per_mol": -0.2}
{"distance_angstrom": 9.14, "interaction_energy_kcal_per_mol": -0.1}

### NC(N)CCl and F (hydrogen fluoride), N···H

{"distance_angstrom": 1.25, "interaction_energy_kcal_per_mol": -2.9}
{"distance_angstrom": 1.45, "interaction_energy_kcal_per_mol": -12.7}
{"distance_angstrom": 1.65, "interaction_energy_kcal_per_mol": -14.7}
{"distance_angstrom": 1.85, "interaction_energy_kcal_per_mol": -13.7}
{"distance_angstrom": 2.05, "interaction_energy_kcal_per_mol": -11.7}
{"distance_angstrom": 2.35, "interaction_energy_kcal_per_mol": -8.6}
{"distance_angstrom": 2.65, "interaction_energy_kcal_per_mol": -6.0}
{"distance_angstrom": 3.15, "interaction_energy_kcal_per_mol": -3.4}
{"distance_angstrom": 3.65, "interaction_energy_kcal_per_mol": -1.9}
{"distance_angstrom": 4.65, "interaction_energy_kcal_per_mol": -0.7}
{"distance_angstrom": 5.65, "interaction_energy_kcal_per_mol": -0.3}
{"distance_angstrom": 7.65, "interaction_energy_kcal_per_mol": -0.1}